Conformers of O=C(C[C@@H]1CO1)C[C@H](O)C1CC1, computed (gas phase, atoms numbered as in the SMILES, hydrogens last, ±0.4 kJ/mol)

{"conformer": "1", "shape": "O1-C2-C3-C4 -75°; C2-C3-C4-C5 -94°; O1-C2-C7-C8 5°; C2-C7-C8-O9 -60°; C7-C8-O9-H21 62°; hydrogen bond O9-H···O1 2.10 Å", "delta_e_kj_per_mol": 0.0}
{"conformer": "2", "shape": "O1-C2-C3-C4 -90°; C2-C3-C4-C5 38°; O1-C2-C7-C8 -82°; C2-C7-C8-O9 -61°; C7-C8-O9-H21 -173°", "delta_e_kj_per_mol": 1.8}
{"conformer": "3", "shape": "O1-C2-C3-C4 -5°; C2-C3-C4-C5 -94°; O1-C2-C7-C8 80°; C2-C7-C8-O9 57°; C7-C8-O9-H21 -170°", "delta_e_kj_per_mol": 2.1}
{"conformer": "4", "shape": "O1-C2-C3-C4 -84°; C2-C3-C4-C5 37°; O1-C2-C7-C8 10°; C2-C7-C8-O9 -64°; C7-C8-O9-H21 64°; hydrogen bond O9-H···O1 2.11 Å", "delta_e_kj_per_mol": 2.8}
{"conformer": "5", "shape": "O1-C2-C3-C4 4°; C2-C3-C4-C5 -96°; O1-C2-C7-C8 141°; C2-C7-C8-O9 -55°; C7-C8-O9-H21 -168°", "delta_e_kj_per_mol": 4.4}